Relaxed molecules: computed positions (Å); atoms in no particular order

{"atoms": ["H", "N", "O", "C", "C", "O", "H", "C", "C", "H", "H", "C", "H", "H", "H", "C", "C", "H", "H", "H", "H", "O", "H", "H", "O", "P", "H"],
 "positions": [[-3.2, -2.13, 0.88], [2.76, 0.21, -3.83], [-0.54, 0.08, 2.83], [0.05, 1.56, -1.75], [1.92, -0.26, -3.18], [0.73, -1.06, 0.92], [0.52, -1.74, -2.79], [-0.33, 0.17, -2.24], [0.66, 1.6, -0.37], [1.4, -0.37, 3.43], [1.01, 1.36, 3.31], [0.63, 0.38, 3.59], [-0.83, 2.21, -1.76], [0.78, 2.0, -2.44], [0.98, 2.62, -0.12], [-2.25, -1.94, 1.35], [0.85, -0.8, -2.35], [-2.36, -1.92, 2.43], [1.25, -1.03, -1.36], [-1.53, -2.7, 1.07], [1.52, 0.94, -0.27], [-0.31, 1.26, 0.64], [0.33, 0.4, 4.63], [-0.8, 0.27, -3.22], [-1.81, -0.65, 0.89], [-0.37, -0.17, 1.28], [-1.07, -0.27, -1.57]]}

Bonds of each atom but hydrogen, with their lengths:
N2: C5 1.16
O3: C12 1.43, P26 1.58
C4: C8 1.52, C9 1.51, H13 1.09, H14 1.10
C5: N2 1.16, C17 1.46
O6: P26 1.46
C8: C4 1.52, C17 1.53, H24 1.09, H27 1.09
C9: C4 1.51, H15 1.10, H21 1.09, O22 1.44
C12: O3 1.43, H10 1.09, H11 1.09, H23 1.08
C16: H1 1.08, H18 1.09, H20 1.08, O25 1.44
C17: C5 1.46, H7 1.09, C8 1.53, H19 1.09
O22: C9 1.44, P26 1.57
O25: C16 1.44, P26 1.57
P26: O3 1.58, O6 1.46, O22 1.57, O25 1.57

Double bond: O6=P26
Triple bond: N2#C5

SMILES: COP(=O)(OC)OCCCCC#N

Atoms in the order of the SMILES: C16, O25, P26, O6, O3, C12, O22, C9, C4, C8, C17, C5, N2

---

{"atoms": ["N", "H", "H", "C", "C", "F", "H", "F", "O", "C", "H", "O", "C", "O", "F"],
 "positions": [[0.26, -0.11, -0.2], [-1.95, -0.2, 2.4], [-1.9, 0.96, 0.97], [-0.52, -0.72, 0.83], [0.71, 1.19, -0.03], [0.24, -2.15, -1.11], [1.7, 2.5, -0.88], [2.04, -1.0, -1.34], [1.41, 1.61, -1.1], [0.71, -0.92, -1.28], [0.01, -1.45, 1.42], [-1.83, -1.1, 0.47], [-1.66, -0.01, 1.38], [0.51, 1.86, 0.95], [0.29, -0.47, -2.46]]}

Bonds of each atom but hydrogen, with their lengths:
N1: C4 1.43, C5 1.39, C10 1.42
C4: N1 1.43, H11 1.08, O12 1.41, C13 1.45
C5: N1 1.39, O9 1.35, O14 1.20
F6: C10 1.33
F8: C10 1.33
O9: C5 1.35, H7 0.96
C10: N1 1.42, F6 1.33, F8 1.33, F15 1.33
O12: C4 1.41, C13 1.43
C13: H2 1.08, H3 1.08, C4 1.45, O12 1.43
O14: C5 1.20
F15: C10 1.33

Double bond: C5=O14

SMILES: O=C(O)N([C@H]1CO1)C(F)(F)F

Atoms in the order of the SMILES: O14, C5, O9, N1, C4, C13, O12, C10, F15, F8, F6

---

{"atoms": ["H", "H", "C", "C", "C", "C", "H", "C", "C", "H", "H", "H", "C", "C", "H", "H", "C", "C", "O", "H", "C", "H", "H", "C", "H", "N", "H"],
 "positions": [[0.79, -3.92, -1.0], [1.83, -2.0, -0.35], [-0.16, -3.4, -1.02], [-0.3, 1.5, -1.31], [1.97, 0.16, 1.53], [-0.49, 2.86, 1.03], [2.95, -0.19, 1.21], [0.96, -1.35, -0.27], [-1.97, -0.22, -0.56], [-0.54, 3.41, 1.95], [1.08, 3.08, -1.8], [1.17, -0.49, -0.92], [-1.59, -1.49, -0.74], [0.92, -0.86, 1.17], [-1.03, -3.98, -1.31], [-2.39, -2.2, -0.91], [-1.25, 1.7, 0.86], [-1.15, 0.99, -0.33], [0.11, -1.27, 1.96], [1.97, 0.33, 2.61], [-0.26, -2.11, -0.7], [1.76, 1.09, 1.01], [-3.04, -0.03, -0.55], [0.42, 2.67, -1.05], [-1.89, 1.35, 1.66], [0.34, 3.34, 0.1], [-0.2, 1.01, -2.27]]}

Bonds of each atom but hydrogen, with their lengths:
C3: H1 1.08, H15 1.09, C21 1.33
C4: C18 1.39, C24 1.40, H27 1.08
C5: H7 1.09, C14 1.51, H20 1.09, H22 1.09
C6: H10 1.07, C17 1.40, N26 1.34
C8: H2 1.09, H12 1.10, C14 1.52, C21 1.50
C9: C13 1.34, C18 1.48, H23 1.09
C13: C9 1.34, H16 1.08, C21 1.47
C14: C5 1.51, C8 1.52, O19 1.20
C17: C6 1.40, C18 1.39, H25 1.08
C18: C4 1.39, C9 1.48, C17 1.39
O19: C14 1.20
C21: C3 1.33, C8 1.50, C13 1.47
C24: C4 1.40, H11 1.08, N26 1.33
N26: C6 1.34, C24 1.33

Double bonds: C3=C21, C9=C13, C14=O19
Aromatic bonds: C4:C18, C4:C24, C6:C17, C6:N26, C17:C18, C24:N26

SMILES: C=C(/C=C\c1ccncc1)CC(C)=O

Atoms in the order of the SMILES: C3, C21, C13, C9, C18, C17, C6, N26, C24, C4, C8, C14, C5, O19

---

{"atoms": ["H", "H", "H", "H", "H", "O", "F", "H", "O", "O", "H", "H", "C", "C", "N", "H", "C", "C", "H", "F", "H", "C", "H", "H", "F", "H", "C", "C"],
 "positions": [[-2.71, -0.75, 0.44], [-1.7, -0.84, 3.32], [-2.87, 0.42, 1.77], [-1.5, -2.17, 2.16], [1.09, 1.23, 1.83], [0.54, 1.57, -0.14], [2.98, -1.19, -2.46], [-0.61, 2.28, -2.18], [1.66, -0.04, -1.21], [-0.62, 0.3, -1.56], [0.91, -1.03, 0.98], [1.53, 2.79, 1.1], [-2.24, 0.11, 0.95], [0.35, 0.29, -0.6], [-0.93, -0.23, 1.48], [-0.08, -1.46, 2.95], [1.46, 1.72, 0.93], [-0.47, 1.28, -2.58], [0.52, 1.21, -3.04], [2.26, -2.12, -0.67], [2.44, 1.33, 0.65], [1.93, -1.27, -1.66], [-0.4, -1.62, -0.05], [-2.16, 0.92, 0.23], [0.93, -1.84, -2.33], [-1.24, 1.05, -3.31], [-0.01, -0.74, 0.47], [-1.06, -1.23, 2.53]]}

Bonds of each atom but hydrogen, with their lengths:
O6: C14 1.37, C17 1.42
F7: C22 1.32
O9: C14 1.48, C22 1.34
O10: C14 1.36, C18 1.42
C13: H1 1.10, H3 1.08, N15 1.45, H24 1.09
C14: O6 1.37, O9 1.48, O10 1.36, C27 1.53
N15: C13 1.45, C27 1.46, C28 1.46
C17: H5 1.09, O6 1.42, H12 1.09, H21 1.09
C18: H8 1.09, O10 1.42, H19 1.09, H26 1.09
F20: C22 1.35
C22: F7 1.32, O9 1.34, F20 1.35, F25 1.33
F25: C22 1.33
C27: H11 1.09, C14 1.53, N15 1.46, H23 1.09
C28: H2 1.09, H4 1.10, N15 1.46, H16 1.09

SMILES: COC(CN(C)C)(OC)OC(F)(F)F

Atoms in the order of the SMILES: C17, O6, C14, C27, N15, C28, C13, O10, C18, O9, C22, F7, F20, F25